**Effects of one substituent (computed, gas phase, 298.15 K, machine-learned potential, ±1.9 kJ/mol)**

Bond dissociation enthalpy:

| substituent | molecule | product | bond dissociation enthalpy (kJ/mol) |
| --- | --- | --- | --- |
| H | NC(=O)C(N)C(=O)O | N[C](C(N)=O)C(=O)O + [H] | 312.5 |
| dimethylphosphino | CP(C)NC(C(N)=O)C(=O)O | CP(C)N[C](C(N)=O)C(=O)O + [H] | 323.9 |
| cyanomethyl | N#CCNC(C(N)=O)C(=O)O | N#CCN[C](C(N)=O)C(=O)O + [H] | 330.5 |
| 2-thienyl | NC(=O)C(Nc1cccs1)C(=O)O | NC(=O)[C](Nc1cccs1)C(=O)O + [H] | 332.1 |
| phenoxy | NC(=O)C(NOc1ccccc1)C(=O)O | NC(=O)[C](NOc1ccccc1)C(=O)O + [H] | 343.3 |

| substituent | molecule | product | bond dissociation enthalpy (kJ/mol) |
| --- | --- | --- | --- |
| amino | Nc1ccncc1Cl | Nc1c[c]ncc1Cl + [H] | 452.1 |
| methyl | Cc1ccncc1Cl | Cc1c[c]ncc1Cl + [H] | 452.4 |
| methylthio | CSc1ccncc1Cl | CSc1c[c]ncc1Cl + [H] | 452.9 |
| H | 3-chloropyridine (Clc1cccnc1) | Clc1cc[c]nc1 + [H] | 452.9 |
| carboxy | O=C(O)c1ccncc1Cl | O=C(O)c1c[c]ncc1Cl + [H] | 455.2 |

Hydrolysis of the C(=O)-O bond with O:

| substituent | molecule | product | reaction enthalpy (kJ/mol) |
| --- | --- | --- | --- |
| chloro | O=C(CS)OCCl | O=C(O)CS + OCCl | 3.0 |
| methylsulfonyl | CS(=O)(=O)COC(=O)CS | CS(=O)(=O)CO + O=C(O)CS | 4.0 |
| phenoxy | O=C(CS)OCOc1ccccc1 | O=C(O)CS + OCOc1ccccc1 | 6.0 |
| aminomethyl | NCCOC(=O)CS | NCCO + O=C(O)CS | 13.8 |
| dimethylamino | CN(C)COC(=O)CS | CN(C)CO + O=C(O)CS | 19.3 |